## Calculated reaction thermochemistry (gas phase, 298.15 K, from a machine-learned potential, ±0.7 kcal/mol)

reaction: type; ΔH (kcal/mol)
CSc1cnccc1S(C)(=O)=O + ClCl -> CSc1cnc(Cl)cc1S(C)(=O)=O + Cl: chlorination of the aromatic ring; -29.7
CSc1cnccc1S(C)(=O)=O + OO -> CS(=O)c1cnccc1S(C)(=O)=O + O: oxidation of the sulfur atom with hydrogen peroxide; -50.3
CSc1cnccc1S(C)(=O)=O + ClCl -> CSc1cnccc1S(=O)(=O)CCl + Cl: chlorination of a saturated carbon; -22.9
CSc1cnccc1S(C)(=O)=O + ClCl -> CSc1cncc(Cl)c1S(C)(=O)=O + Cl: chlorination of the aromatic ring; -20.8
CSc1cnccc1S(C)(=O)=O + O[N+](=O)[O-] -> CSc1cncc([N+](=O)[O-])c1S(C)(=O)=O + O: nitration of the aromatic ring with nitric acid; -18.8
CSc1cnccc1S(C)(=O)=O + O[N+](=O)[O-] -> CSc1c(S(C)(=O)=O)ccnc1[N+](=O)[O-] + O: nitration of the aromatic ring with nitric acid; -24.5
CSc1cnccc1S(C)(=O)=O + ClCl -> CS(=O)(=O)c1ccncc1SCCl + Cl: chlorination of a saturated carbon; -27.0
CS(=O)(=O)C=CC(=O)O + O -> CS(=O)(=O)C(O)CC(=O)O: addition of water to the C=C bond; -15.9
CS(=O)(=O)C=CC(=O)O + [H][H] -> CS(=O)(=O)CCC(=O)O: hydrogenation of the C=C bond; -34.0
CS(=O)(=O)C=CC(=O)O + C=CC=C -> CS(=O)(=O)C1CC=CCC1C(=O)O: Diels-Alder reaction with 1,3-butadiene; -42.7
CS(=O)(=O)C=CC(=O)O + C -> CC=CS(C)(=O)=O + O=CO: exchange of groups with methane; 5.2
CS(=O)(=O)C=CC(=O)O + O -> CS(=O)(=O)CC(O)C(=O)O: addition of water to the C=C bond; -15.0
CS(=O)(=O)C=CC(=O)O + CN -> CNC(=O)C=CS(C)(=O)=O + O: condensation of the acid with methylamine; -6.7
CS(=O)(=O)C=CC(=O)O + C -> C=CS(C)(=O)=O + CC(=O)O: exchange of groups with methane; 1.8
CS(=O)(=O)C=CC(=O)O + Cl -> CS(=O)(=O)C(Cl)CC(=O)O: addition of hydrogen chloride to the C=C bond; -15.1